**Calculated geometry (gas phase, Å, at the energy minimum)**

C[C@]1(S)COC[C@H]1C#N, C6H9NOS:

Rotational constants (GHz): 1.706, 1.355, 1.096

18
C6H9NOS
C 0.652 1.735 0.390
C 0.435 0.237 0.287
S 0.582 -0.575 1.914
C 1.423 -0.465 -0.645
O 0.777 -1.627 -1.152
C -0.612 -1.589 -0.848
C -0.879 -0.145 -0.426
C -2.076 0.040 0.382
N -3.011 0.206 1.042
H 0.582 2.196 -0.597
H 1.632 1.949 0.810
H -0.100 2.187 1.036
H -0.438 0.068 2.496
H 2.341 -0.758 -0.137
H 1.676 0.205 -1.473
H -0.838 -2.274 -0.031
H -1.177 -1.875 -1.733
H -0.968 0.485 -1.315

C[C@]1(S)ON[C@](O)([N+](=O)[O-])[C@@H]1N, C4H9N3O4S:

Rotational constants (GHz): 1.461, 0.659, 0.606

21
C4H9N3O4S
C -1.622 -0.702 1.378
C -0.918 -0.730 0.045
S -1.994 -1.330 -1.307
O 0.210 -1.602 0.195
N 1.197 -1.204 -0.741
C 1.148 0.246 -0.694
O 1.646 0.824 -1.823
N 2.059 0.630 0.486
O 1.616 0.504 1.612
O 3.187 0.999 0.200
C -0.330 0.622 -0.446
N -0.663 1.757 0.369
H -2.480 -0.038 1.334
H -0.931 -0.359 2.146
H -1.952 -1.707 1.633
H -2.303 -2.491 -0.717
H 0.849 -1.466 -1.666
H 2.608 0.865 -1.723
H -0.700 0.832 -1.450
H -0.205 1.729 1.269
H -0.422 2.620 -0.096

C[C@]1(S)ON[C@@](O)([N+](=O)[O-])[C@H]1N, C4H9N3O4S:

Rotational constants (GHz): 1.381, 0.702, 0.623

21
C4H9N3O4S
C -0.600 -2.300 0.733
C 0.189 -1.104 0.258
S 1.442 -1.575 -1.001
O 0.824 -0.530 1.398
N 1.184 0.806 1.041
C -0.025 1.274 0.396
O -0.910 1.811 1.281
N 0.405 2.328 -0.636
O -0.184 3.386 -0.651
O 1.305 1.994 -1.397
C -0.691 0.041 -0.295
N -0.864 0.012 -1.718
H 0.067 -3.060 1.135
H -1.148 -2.723 -0.105
H -1.297 -1.991 1.511
H 2.162 -2.275 -0.118
H 1.900 0.705 0.317
H -0.420 2.350 1.911
H -1.672 -0.040 0.170
H -1.636 0.593 -2.010
H -0.033 0.299 -2.219

C[C@]1(SC(N)=O)N[C@H](S[C@H]2CCC[C@H]2C#N)[C@]1(S)Cl, C11H16ClN3OS3:

Rotational constants (GHz): 0.566, 0.161, 0.144

35
C11H16ClN3OS3
C -0.374 1.751 1.783
C 0.831 0.835 1.701
S 2.255 1.536 2.599
C 1.634 1.514 4.266
N 2.361 2.295 5.107
O 0.707 0.818 4.627
N 1.296 0.562 0.335
C 0.717 -0.783 0.312
S -0.832 -1.079 -0.586
C -0.165 -1.272 -2.272
C -0.904 -2.396 -3.000
C -2.261 -1.777 -3.371
C -2.010 -0.255 -3.488
C -0.506 -0.077 -3.187
C -0.172 1.226 -2.626
N 0.101 2.249 -2.160
C 0.537 -0.707 1.859
S 1.783 -1.733 2.634
Cl -1.077 -1.089 2.490
H -0.091 2.727 1.391
H -0.715 1.852 2.811
H -1.186 1.351 1.178
H 2.044 2.360 6.058
H 2.953 3.018 4.742
H 0.959 1.213 -0.363
H 1.423 -1.547 -0.019
H 0.908 -1.442 -2.196
H -0.990 -3.293 -2.393
H -0.344 -2.646 -3.904
H -2.989 -1.974 -2.586
H -2.655 -2.199 -4.292
H -2.593 0.292 -2.749
H -2.258 0.145 -4.468
H 0.068 -0.195 -4.109
H 1.545 -1.281 3.873

C[C@]1(SC(N)=O)N[C@H](S[C@H]2CCC[C@@H]2C#N)[C@@]1(S)Cl, C11H16ClN3OS3:

Rotational constants (GHz): 0.399, 0.227, 0.179

35
C11H16ClN3OS3
C 1.000 -4.189 -0.992
C 0.572 -2.740 -1.045
S 0.150 -2.449 -2.818
C 0.215 -0.637 -2.942
N -0.894 -0.122 -3.508
O 1.183 0.012 -2.605
N 1.508 -1.792 -0.436
C 0.424 -0.995 0.134
S 0.782 -0.254 1.728
C -0.246 1.226 1.570
C -0.244 2.020 2.880
C -0.549 3.445 2.432
C 0.337 3.605 1.200
C 0.254 2.234 0.483
C -0.649 2.276 -0.667
N -1.361 2.301 -1.579
C -0.510 -2.221 -0.008
S -0.619 -3.130 1.537
Cl -2.133 -1.845 -0.628
H 1.240 -4.456 0.034
H 0.212 -4.843 -1.367
H 1.885 -4.322 -1.611
H -0.999 0.881 -3.458
H -1.730 -0.679 -3.486
H 2.084 -1.276 -1.093
H 0.067 -0.202 -0.523
H -1.264 0.914 1.337
H -0.957 1.615 3.595
H 0.750 1.981 3.333
H -0.341 4.188 3.198
H -1.601 3.532 2.154
H 0.046 4.427 0.550
H 1.369 3.769 1.509
H 1.229 1.927 0.105
H -1.209 -4.201 0.987

C[C@]1(SC/C(=N/O)c2nscc2N)CCC[C@H](C(F)(F)F)CS1, C13H18F3N3OS3:

Rotational constants (GHz): 0.457, 0.092, 0.083

41
C13H18F3N3OS3
C -0.460 -2.566 -0.477
C 0.434 -1.389 -0.099
S -0.200 0.172 -0.815
C -1.752 0.426 0.095
C -2.331 1.756 -0.298
N -2.043 2.687 0.556
O -2.495 3.954 0.356
C -3.134 1.902 -1.523
N -3.716 3.078 -1.760
S -4.607 3.038 -3.124
C -4.231 1.428 -3.487
C -3.404 0.902 -2.525
N -2.964 -0.423 -2.499
C 1.823 -1.588 -0.717
C 2.934 -0.619 -0.315
C 3.470 -0.811 1.109
C 2.832 0.113 2.144
C 3.318 -0.239 3.533
F 2.889 -1.441 3.935
F 2.895 0.651 4.442
F 4.656 -0.255 3.599
C 1.301 0.161 2.102
S 0.457 -1.389 1.726
H -0.454 -2.697 -1.559
H -1.485 -2.415 -0.144
H -0.082 -3.479 -0.015
H -2.446 -0.386 -0.115
H -1.526 0.450 1.157
H -3.051 3.963 -0.453
H -4.608 0.930 -4.365
H -3.173 -0.907 -3.358
H -1.976 -0.507 -2.283
H 1.697 -1.554 -1.804
H 2.137 -2.605 -0.467
H 3.756 -0.784 -1.012
H 2.612 0.413 -0.469
H 3.318 -1.847 1.416
H 4.544 -0.632 1.120
H 3.190 1.133 1.977
H 0.901 0.492 3.059
H 0.976 0.886 1.356